# Deprotonation enthalpies, computed (gas phase, 298.15 K, ±2 kJ/mol)

## C=COCC=CC(=O)O

ion formed	atom	deprotonation enthalpy (kJ/mol)
C=COCC=CC(=O)[O-]	O	1422

## C=COCC=CC(C)=O

ion formed	atom	deprotonation enthalpy (kJ/mol)
C=COCC=CC([CH2-])=O	C	1502

## C=COCC=CC(N)=O

ion formed	atom	deprotonation enthalpy (kJ/mol)
C=COCC=CC([NH-])=O	N	1486

## C=COCC=CCC#N

ion formed	atom	deprotonation enthalpy (kJ/mol)
C=COCC=C[CH-]C#N	C	1465

## C=COCC=CCCO

ion formed	atom	deprotonation enthalpy (kJ/mol)
C=COCC=CCC[O-]	O	1553

## C=COCC=CCN

ion formed	atom	deprotonation enthalpy (kJ/mol)
C=COCC=CC[NH-]	N	1634